## Calculated tautomers (isolated molecules, 298.15 K, from a machine-learned potential, ±0.02 eV)

| tautomer A | tautomer B | ΔH (A to B) (eV) | ΔG (A to B) (eV) |
| --- | --- | --- | --- |
| CCc1cccc2ccc(C(N)=O)cc12 | CCc1cccc2ccc(C(=N)O)cc12 | 0.481 | 0.494 |
| CCc1cccc2ccc(C(N)=O)cc12 | CC=c1cccc2c1=CC(C(N)=O)C=C2 | 1.859 | 1.810 |
| CCc1cccc2ccc(C(N)=O)cc12 | CC=c1cccc2c1=CC(C(=N)O)C=C2 | 2.376 | 2.342 |
| CCc1cccc2ccc(C(N)=O)cc12 | CC=c1cccc2ccc(=C(N)O)cc12 | 2.233 | 2.232 |
| CC(C)(C)CNC(=O)C(N)C(N)=O | CC(C)(C)CN=C(O)C(N)C(=N)O | 1.073 | 1.089 |
| CC(C)(C)CNC(=O)C(N)C(N)=O | CC(C)(C)CN=C(O)C(=N)C(N)O | 1.453 | 1.457 |
| CC(C)(C)CNC(=O)C(N)C(N)=O | CC(C)(C)CN=C(O)C(N)=C(N)O | 1.081 | 1.094 |
| CC(C)(C)CNC(=O)C(N)C(N)=O | CC(C)(C)CN=C(O)C(N)C(N)=O | 0.605 | 0.612 |
| CC(=O)OC1COC(C(C)(C)C)C1 | C=C(O)OC1COC(C(C)(C)C)C1 | 1.134 | 1.148 |
| CCCCC(C)NC(C)=O | CCCCC(C)N=C(C)O | 0.552 | 0.584 |
| CCCCC(C)NC(C)=O | C=C(O)NC(C)CCCC | 1.100 | 1.153 |
| Nc1cncnc1C(=O)C1CCNCC1CCO | Nc1cncnc1C(O)=C1CCNCC1CCO | 0.603 | 0.605 |
| Nc1cncnc1C(=O)C1CCNCC1CCO | N=C1C=NC=NC1C(O)=C1CCNCC1CCO | 1.888 | 1.896 |
| Nc1cncnc1C(=O)C1CCNCC1CCO | N=C1C=NC=NC1C(=O)C1CCNCC1CCO | 1.537 | 1.580 |
| CN(C)CNC(=O)OCC=O | CN(C)CN=C(O)OCC=O | 0.624 | 0.659 |
| CN(C)CNC(=O)OCC=O | CN(C)CN=C(O)OC=CO | 1.112 | 1.126 |
| CN(C)CNC(=O)OCC=O | CN(C)CNC(=O)OC=CO | 0.298 | 0.315 |